Geometry and vibrations, computed (gas phase, Å, at the energy minimum):

C[Si](C)(C)C/C(=N/O)[N+](=O)[O-], C5H12N2O3Si:

23
C[Si](C)(C)C/C(=N/O)[N+](=O)[O-]
C -0.0532 1.9911 -0.1963
Si 0.9494 0.4239 -0.1575
C 1.1862 -0.2762 -1.8675
C 2.6073 0.6996 0.6518
C 0.0436 -0.8381 0.9482
C -1.4157 -0.9366 0.7436
N -2.2843 -0.5375 1.5790
O -3.5840 -0.7203 1.1082
N -1.8506 -1.5236 -0.5455
O -2.1177 -0.7427 -1.4442
O -1.8735 -2.7402 -0.6103
H 0.4716 2.7699 -0.7514
H -0.2424 2.3662 0.8105
H -1.0155 1.8217 -0.6805
H 0.2350 -0.4513 -2.3694
H 1.7640 0.4166 -2.4815
H 1.7322 -1.2202 -1.8333
H 3.1813 -0.2269 0.7011
H 3.1958 1.4224 0.0851
H 2.4980 1.0820 1.6673
H 0.4908 -1.8264 0.8120
H 0.1989 -0.5416 1.9864
H -4.1169 -0.4117 1.8443

Vibrational wavenumbers, cm⁻¹: 30, 40, 66, 97, 145, 153, 161, 162, 181, 200, 214, 218, 226, 274, 294, 329, 386, 527, 553, 612, 656, 684, 694, 705, 717, 724, 767, 801, 824, 872, 874, 879, 882, 994, 1128, 1194, 1241, 1292, 1294, 1301, 1403, 1415, 1444, 1456, 1461, 1462, 1469, 1473, 1480, 1604, 1720, 3028, 3029, 3030, 3040, 3105, 3108, 3111, 3112, 3115, 3118, 3124, 3845
Zero-point energy: 110.9 kcal/mol
Entropy at 298.15 K (vibrations below 60 cm^-1 counted as 60): 502.7 J/(mol K)
Rotational constants (GHz): 1.504, 0.629, 0.563

C[Si](C)(C)C/C(=N\O)[N+](=O)[O-], C5H12N2O3Si:

23
C[Si](C)(C)C/C(=N\O)[N+](=O)[O-]
C -1.3642 1.5894 0.0834
Si -0.8878 -0.2108 0.1503
C -2.0076 -1.1560 1.3015
C -0.9047 -0.9474 -1.5605
C 0.8737 -0.3577 0.8555
C 1.8617 0.3726 0.0435
N 2.6196 -0.0426 -0.8925
O 2.4440 -1.4065 -1.0907
N 2.0137 1.8293 0.2917
O 2.4807 2.5273 -0.5870
O 1.6375 2.2225 1.3888
H -1.2952 2.0579 1.0653
H -0.7251 2.1528 -0.5991
H -2.3908 1.6935 -0.2713
H -1.9833 -0.7360 2.3078
H -3.0400 -1.1218 0.9511
H -1.7129 -2.2041 1.3667
H -0.6135 -1.9980 -1.5436
H -1.9014 -0.8772 -1.9987
H -0.2121 -0.4214 -2.2191
H 1.1535 -1.4107 0.8741
H 0.8748 0.0374 1.8696
H 3.0795 -1.5926 -1.7868

Vibrational wavenumbers, cm⁻¹: 26, 31, 64, 97, 154, 157, 160, 172, 188, 213, 216, 239, 254, 303, 365, 422, 452, 518, 528, 616, 655, 682, 690, 709, 715, 754, 759, 795, 831, 869, 875, 878, 888, 1014, 1100, 1178, 1244, 1293, 1296, 1303, 1374, 1407, 1440, 1454, 1458, 1460, 1469, 1471, 1476, 1602, 1711, 3028, 3029, 3030, 3073, 3106, 3112, 3114, 3115, 3118, 3119, 3140, 3829
Zero-point energy: 111.3 kcal/mol
Entropy at 298.15 K (vibrations below 60 cm^-1 counted as 60): 494.9 J/(mol K)
Rotational constants (GHz): 1.232, 0.740, 0.574